## Calculated enthalpies of homolysis (gas phase, 298.15 K, some bonds left out, from a machine-learned potential, ±0.5 kcal/mol)

### NC(Br)CCS

bond  radicals formed                        enthalpy of homolysis (kcal/mol)
C-N   amino radical, [NH2] + SCC[CH]Br       90.8
C-Br  N[CH]CCS + bromine atom, [Br]          69.5
C-C   N[CH]Br + [CH2]CS                      88.6
C-S   [CH2]CC(N)Br + sulfanyl radical, [SH]  75.3
N-H   [NH]C(Br)CCS + hydrogen atom, [H]      103.9
C-H   N[C](Br)CCS + hydrogen atom, [H]       96.4
C-H   NC(Br)C[CH]S + hydrogen atom, [H]      94.5
S-H   NC(Br)CC[S] + hydrogen atom, [H]       87.3

### CC(=Cc1ccc(N)cc1)C(=O)O

bond  radicals formed                                   enthalpy of homolysis (kcal/mol)
C-C   methyl radical, [CH3] + Nc1ccc(C=[C]C(=O)O)cc1    101.2
C-C   [CH]=C(C)C(=O)O + Nc1cc[c]cc1                     117.9
C-N   CC(=Cc1cc[c]cc1)C(=O)O + amino radical, [NH2]     105.0
C-C   C[C]=Cc1ccc(N)cc1 + O=[C]O                        101.8
C-O   CC([C]=O)=Cc1ccc(N)cc1 + hydroxyl radical, [OH]   107.4
C-H   [CH2]C(=Cc1ccc(N)cc1)C(=O)O + hydrogen atom, [H]  86.1
C-H   CC(=[C]c1ccc(N)cc1)C(=O)O + hydrogen atom, [H]    103.4
C-H   CC(=Cc1[c]cc(N)cc1)C(=O)O + hydrogen atom, [H]    112.9
C-H   CC(=Cc1c[c]c(N)cc1)C(=O)O + hydrogen atom, [H]    113.3
N-H   CC(=Cc1ccc([NH])cc1)C(=O)O + hydrogen atom, [H]   90.2
O-H   CC(=Cc1ccc(N)cc1)C([O])=O + hydrogen atom, [H]    108.0

### C#CC1CCCOC(C#C)C1C

bond  radicals formed                               enthalpy of homolysis (kcal/mol)
C-C   [C]#C + C#CC1OCCC[CH]C1C                      123.0
C-C   C#CC1CCCO[CH]C1C + [C]#C                      117.9
C-C   C#CC1[CH]C(C#C)OCCC1 + methyl radical, [CH3]  87.9
C-H   [C]#CC1CCCOC(C#C)C1C + hydrogen atom, [H]     132.7
C-H   C#C[C]1CCCOC(C#C)C1C + hydrogen atom, [H]     85.7
C-H   C#CC1[CH]CCOC(C#C)C1C + hydrogen atom, [H]    99.0
C-H   C#CC1C[CH]COC(C#C)C1C + hydrogen atom, [H]    96.7
C-H   C#CC1CC[CH]OC(C#C)C1C + hydrogen atom, [H]    95.8
C-H   C#C[C]1OCCCC(C#C)C1C + hydrogen atom, [H]     84.4
C-H   [C]#CC1OCCCC(C#C)C1C + hydrogen atom, [H]     132.3
C-H   C#CC1CCCOC(C#C)[C]1C + hydrogen atom, [H]     96.5
C-H   C#CC1CCCOC(C#C)C1[CH2] + hydrogen atom, [H]   102.4

### CC(=O)OCC(=O)OCC1CC1

bond  radicals formed                                enthalpy of homolysis (kcal/mol)
C-C   methyl radical, [CH3] + O=[C]OCC(=O)OCC1CC1    96.1
C-O   acetyl radical, C[C]=O + [O]CC(=O)OCC1CC1      101.7
C-O   CC([O])=O + [CH2]C(=O)OCC1CC1                  83.1
C-C   [CH2]OC(C)=O + O=[C]OCC1CC1                    90.6
C-O   CC(=O)OC[C]=O + [O]CC1CC1                      100.2
C-O   CC(=O)OCC([O])=O + [CH2]C1CC1                  89.3
C-C   [CH2]OC(=O)COC(C)=O + [CH]1CC1                 99.5
C-H   [CH2]C(=O)OCC(=O)OCC1CC1 + hydrogen atom, [H]  98.8
C-H   CC(=O)O[CH]C(=O)OCC1CC1 + hydrogen atom, [H]   93.2
C-H   CC(=O)OCC(=O)O[CH]C1CC1 + hydrogen atom, [H]   96.8
C-H   CC(=O)OCC(=O)OC[C]1CC1 + hydrogen atom, [H]    107.4
C-H   CC(=O)OCC(=O)OCC1[CH]C1 + hydrogen atom, [H]   109.3

### NCCNS(=O)(=O)c1cccc(Br)c1

bond  radicals formed                                      enthalpy of homolysis (kcal/mol)
C-N   amino radical, [NH2] + [CH2]CNS(=O)(=O)c1cccc(Br)c1  88.7
C-C   [CH2]N + [CH2]NS(=O)(=O)c1cccc(Br)c1                 80.8
C-N   [CH2]CN + [NH]S(=O)(=O)c1cccc(Br)c1                  93.1
N-S   [NH]CCN + O=[S](=O)c1cccc(Br)c1                      76.4
C-S   NCCN[S](=O)=O + Brc1c[c]ccc1                         84.3
C-Br  NCCNS(=O)(=O)c1c[c]ccc1 + bromine atom, [Br]         81.8
N-H   [NH]CCNS(=O)(=O)c1cccc(Br)c1 + hydrogen atom, [H]    100.6
C-H   N[CH]CNS(=O)(=O)c1cccc(Br)c1 + hydrogen atom, [H]    93.8
C-H   NC[CH]NS(=O)(=O)c1cccc(Br)c1 + hydrogen atom, [H]    94.4
N-H   NCC[N]S(=O)(=O)c1cccc(Br)c1 + hydrogen atom, [H]     102.9
C-H   NCCNS(=O)(=O)c1[c]ccc(Br)c1 + hydrogen atom, [H]     115.0
C-H   NCCNS(=O)(=O)c1c[c]cc(Br)c1 + hydrogen atom, [H]     113.2
C-H   NCCNS(=O)(=O)c1cc[c]c(Br)c1 + hydrogen atom, [H]     114.3
C-H   NCCNS(=O)(=O)c1[c]c(Br)ccc1 + hydrogen atom, [H]     115.5

### CC(S)CS

bond  radicals formed                      enthalpy of homolysis (kcal/mol)
C-C   methyl radical, [CH3] + S[CH]CS      83.1
C-S   C[CH]CS + sulfanyl radical, [SH]     73.2
C-C   C[CH]S + [CH2]S                      77.9
C-S   [CH2]C(C)S + sulfanyl radical, [SH]  74.3
C-H   [CH2]C(S)CS + hydrogen atom, [H]     100.8
C-H   C[C](S)CS + hydrogen atom, [H]       91.9
S-H   CC([S])CS + hydrogen atom, [H]       87.7
C-H   CC(S)[CH]S + hydrogen atom, [H]      93.3
S-H   CC(S)C[S] + hydrogen atom, [H]       87.0